**Computed enthalpies of isomers (gas phase, 298.15 K)**

C20H33FN2O (±0.3 kcal/mol)

| isomer | ΔH relative to the lowest isomer listed (kcal/mol) |
| --- | --- |
| C=C(CN)[C@]1(NC)C[C@H](F)C[C@@H]2C[C@H]3C[C@H](C)CC[C@@]3(C(C)=O)[C@@H]21 | 0.0 |
| C=C(CN)[C@]1(NC)C[C@H](F)C[C@@H]2C[C@@H]3C[C@@H](C)CC[C@@]3(C(C)=O)[C@@H]21 | 4.0 |
| C=C(CN)[C@]1(NC)C[C@H](F)C[C@H]2C[C@@H]3C[C@H](C)CC[C@]3(C(C)=O)[C@@H]21 | 8.0 |

C3H2N4 (±0.3 kcal/mol)

| isomer | ΔH relative to the lowest isomer listed (kcal/mol) |
| --- | --- |
| N#Cc1nc[nH]n1 | 0.0 |
| C#Cc1nn[nH]n1 | 54.9 |
| C#Cn1cnnn1 | 70.3 |

C12H12O2 (±0.2 kcal/mol)

| isomer | ΔH relative to the lowest isomer listed (kcal/mol) |
| --- | --- |
| O=C[C@H]1CC[C@@H](c2ccccc2)C1=O | 0.0 |
| O=C[C@H]1CC[C@H](c2ccccc2)C1=O | 0.7 |

C13H18N2O2S3 (±0.3 kcal/mol)

| isomer | ΔH relative to the lowest isomer listed (kcal/mol) |
| --- | --- |
| O=S(=O)(Nc1ccncc1)[C@H]1CSC[C@H]2CCCS[C@@H]21 | 0.0 |
| O=S(=O)(Nc1ccncc1)[C@H]1CSC[C@H]2CCCS[C@H]21 | 0.4 |
| O=S(=O)(Nc1ccncc1)[C@H]1CSC[C@@H]2CCCS[C@@H]21 | 3.3 |
| O=S(=O)(Nc1ccncc1)[C@H]1CSC[C@@H]2CCCS[C@H]21 | 3.7 |

C8H15F (±0.19 kcal/mol)

| isomer | ΔH relative to the lowest isomer listed (kcal/mol) |
| --- | --- |
| CC(C)(C)[C@H]1C[C@@H]1CF | 0.0 |
| CC(C)(C)[C@H]1C[C@H]1CF | 3.2 |

C8H17FOSSi (±0.5 kcal/mol)

| isomer | ΔH relative to the lowest isomer listed (kcal/mol) |
| --- | --- |
| CC[Si](C)(C)[C@]1(O)CCS[C@@H]1F | 0.0 |
| C[Si](C)(C)[C@]1(F)COCCCS1 | 11.8 |

C8H16NPS2 (±0.2 kcal/mol)

| isomer | ΔH relative to the lowest isomer listed (kcal/mol) |
| --- | --- |
| CP(C)N1CS[C@H]2CSCC[C@@H]21 | 0.0 |
| CP(C)N1CS[C@H]2CSCC[C@H]21 | 1.2 |

C11H10ClNO3 (±0.3 kcal/mol)

| isomer | ΔH relative to the lowest isomer listed (kcal/mol) |
| --- | --- |
| O=C(O)C/C=N\C(=O)Cc1ccc(Cl)cc1 | 0.0 |
| O=C(O)C/C=N/C(=O)Cc1ccc(Cl)cc1 | 1.3 |